**Enthalpies of isomers (calculated, isolated molecules, 298.15 K)**

**C9H13N (±0.2 kcal/mol)**

isomer               ΔH relative to the lowest isomer listed (kcal/mol)
C#CC/C(CC(=C)C)=N\C  0.5
C#CC/C(CC(=C)C)=N/C  0.0

**C8H12N2 (±0.5 kcal/mol)**

isomer                      ΔH relative to the lowest isomer listed (kcal/mol)
C#CN1CCN(C=C)CC1            68.1
N#CN1CC[C@@H](C2CC2)C1      33.9
N#C[C@@H]1CCN(C2CC2)C1      32.1
C=CC1CCN(C#N)CC1            23.6
C=CN1CCC(C#N)CC1            17.9
C=C[C@@H]1CCC[C@@H](C#N)N1  17.3
NCNCc1ccccc1                6.2
NC[C@@H](N)c1ccccc1         0.0

**C13H16O2 (±0.2 kcal/mol)**

isomer                   ΔH relative to the lowest isomer listed (kcal/mol)
COCC(=O)/C=C\CCc1ccccc1  0.3
COCC(=O)/C=C/CCc1ccccc1  0.0

**C7H11ClOS (±0.5 kcal/mol)**

isomer                          ΔH relative to the lowest isomer listed (kcal/mol)
C=C[C@@H](CCl)O/C=C\SC          44.1
C=C(CO/C=C/CCl)SC               43.9
C=C[C@@H](Cl)OC/C=C/SC          43.4
C[S@@](=O)[C@@H]1CCC=C1CCl      29.0
C=CCCC(=S)OCCCl                 28.5
C[S@@](=O)[C@H]1C=CCC[C@@H]1Cl  26.3
C=CCCC(=O)SCCCl                 14.4
CS[C@@H]1C[C@@H](Cl)CCC1=O      0.0

**C12H14N2O2 (±0.3 kcal/mol)**

isomer                         ΔH relative to the lowest isomer listed (kcal/mol)
CC(=O)CCC(=O)/N=C\c1ccc(N)cc1  1.9
CC(=O)CCC(=O)/N=C/c1ccc(N)cc1  0.0

**C6H11NO2 (±0.19 kcal/mol)**

isomer           ΔH relative to the lowest isomer listed (kcal/mol)
CC/C=C\OCC(N)=O  1.2
CC/C=C/OCC(N)=O  0.0

**C7H15NOS (±0.2 kcal/mol)**

isomer                    ΔH relative to the lowest isomer listed (kcal/mol)
CS[C@@H]1CCC[C@@H](CN)O1  0.6
CS[C@@H]1CCC[C@H](CN)O1   0.0

**C14H19NO2 (±0.3 kcal/mol)**

isomer                              ΔH relative to the lowest isomer listed (kcal/mol)
C=C[C@@H](O/C=C\N(C)C)c1ccc(OC)cc1  0.2
C=C[C@@H](O/C=C/N(C)C)c1ccc(OC)cc1  0.0